# Acidities of C=Cc1cccc(C=CC[N+](=O)[O-])c1, calculated (gas phase, 298.15 K, from a machine-learned potential, ±0.6 kcal/mol)

ion formed: atom, deprotonation enthalpy (kcal/mol)
C=Cc1cccc(C=C[CH-][N+](=O)[O-])c1: C, 334.6